## Bond dissociation enthalpies, calculated (gas phase, 298.15 K, some bonds left out, ±0.5 kcal/mol)

### CC(C)CNCC(F)(F)F

| bond | radicals formed | bond dissociation enthalpy (kcal/mol) |
| --- | --- | --- |
| C-C | isopropyl radical (C[CH]C) + [CH2]NCC(F)(F)F | 81.2 |
| C-N | CC(C)C[NH] + [CH2]C(F)(F)F | 84.2 |
| C-N | [CH2]C(C)C + [NH]CC(F)(F)F | 84.5 |
| C-C | methyl radical ([CH3]) + C[CH]CNCC(F)(F)F | 88.5 |
| C-H | CC(C)CN[CH]C(F)(F)F + hydrogen atom ([H]) | 90.9 |
| C-C | [CH2]NCC(C)C + F[C](F)F | 92.2 |
| C-H | CC(C)[CH]NCC(F)(F)F + hydrogen atom ([H]) | 92.8 |
| N-H | CC(C)C[N]CC(F)(F)F + hydrogen atom ([H]) | 94.8 |
| C-H | C[C](C)CNCC(F)(F)F + hydrogen atom ([H]) | 96.9 |
| C-H | [CH2]C(C)CNCC(F)(F)F + hydrogen atom ([H]) | 101.9 |
| C-F | CC(C)CNC[C](F)F + fluorine atom ([F]) | 127.3 |

### CS(=O)CCC(N)=O

| bond | radicals formed | bond dissociation enthalpy (kcal/mol) |
| --- | --- | --- |
| C-S | methyl radical ([CH3]) + NC(=O)CC[S]=O | 55.5 |
| C-S | C[S]=O + [CH2]CC(N)=O | 56.2 |
| C-C | [CH2]CS(C)=O + N[C]=O | 87.7 |
| C-C | [CH2]S(C)=O + [CH2]C(N)=O | 88.4 |
| C-H | CS(=O)C[CH]C(N)=O + hydrogen atom ([H]) | 93.5 |
| C-H | CS(=O)[CH]CC(N)=O + hydrogen atom ([H]) | 96.0 |
| C-H | [CH2]S(=O)CCC(N)=O + hydrogen atom ([H]) | 100.6 |
| C-N | CS(=O)CC[C]=O + amino radical ([NH2]) | 100.9 |
| N-H | CS(=O)CCC([NH])=O + hydrogen atom ([H]) | 113.9 |

### CC#CN=CC=CC(C)C

| bond | radicals formed | bond dissociation enthalpy (kcal/mol) |
| --- | --- | --- |
| C-C | CC#CN=CC=C[CH]C + methyl radical ([CH3]) | 67.9 |
| C-H | CC#CN=CC=C[C](C)C + hydrogen atom ([H]) | 76.0 |
| C-H | [CH2]C#CN=CC=CC(C)C + hydrogen atom ([H]) | 85.6 |
| C-H | CC#CN=[C]C=CC(C)C + hydrogen atom ([H]) | 100.2 |
| C-H | CC#CN=C[C]=CC(C)C + hydrogen atom ([H]) | 100.3 |
| C-C | [CH]=CC=NC#CC + isopropyl radical (C[CH]C) | 101.1 |
| C-C | [CH]=NC#CC + [CH]=CC(C)C | 108.9 |
| C-H | CC#CN=CC=[C]C(C)C + hydrogen atom ([H]) | 109.0 |
| C-N | [C]#CC + CC(C)C=CC=[N] | 109.7 |
| C-C | methyl radical ([CH3]) + [C]#CN=CC=CC(C)C | 113.1 |